**Computed bond strengths (gas phase, 298.15 K, from a machine-learned potential, ±0.019 eV)**

C=CC(C)CCF:

bond: radicals formed | bond dissociation enthalpy (eV)
C-C: C=C[CH]C + [CH2]CF | 3.248
C-C: C=C[CH]CCF + methyl radical ([CH3]) | 3.267
C-H: C=C[C](C)CCF + hydrogen atom ([H]) | 3.651
C-C: [CH2]C(C)C=C + [CH2]F | 4.019
C-C: vinyl radical ([CH]=C) + C[CH]CCF | 4.313
C-H: C=CC(C)C[CH]F + hydrogen atom ([H]) | 4.337
C-H: C=CC(C)[CH]CF + hydrogen atom ([H]) | 4.352
C-H: [CH2]C(C=C)CCF + hydrogen atom ([H]) | 4.421
C-H: C=[C]C(C)CCF + hydrogen atom ([H]) | 4.677
C-H: [CH]=CC(C)CCF + hydrogen atom ([H]) | 4.829
C-F: [CH2]CC(C)C=C + fluorine atom ([F]) | 4.910

SC1=NCCO1:

S-H: [S]C1=NCCO1 + hydrogen atom ([H]) | 3.812
C-H: SC1=N[CH]CO1 + hydrogen atom ([H]) | 3.816
C-S: sulfanyl radical ([SH]) + [C]1=NCCO1 | 3.952
C-H: SC1=NC[CH]O1 + hydrogen atom ([H]) | 4.157

OCCCOB(O)O:

C-C: [CH2]O + [CH2]COB(O)O | 3.815
C-C: [CH2]CO + [CH2]OB(O)O | 3.860
C-O: hydroxyl radical ([OH]) + [CH2]CCOB(O)O | 4.116
C-H: O[CH]CCOB(O)O + hydrogen atom ([H]) | 4.168
C-H: OCC[CH]OB(O)O + hydrogen atom ([H]) | 4.197
C-O: [CH2]CCO + [O]B(O)O | 4.245
C-H: OC[CH]COB(O)O + hydrogen atom ([H]) | 4.390
O-H: [O]CCCOB(O)O + hydrogen atom ([H]) | 4.575
O-H: [O]B(O)OCCCO + hydrogen atom ([H]) | 5.136
B-O: [O]CCCO + O[B]O | 5.892
B-O: O[B]OCCCO + hydroxyl radical ([OH]) | 6.438